**Tautomeric equilibria (calculated, isolated molecules, 298.15 K, machine-learned potential, ±0.018 eV)**

| tautomer A | tautomer B | ΔH (A to B) (eV) | ΔG (A to B) (eV) |
| --- | --- | --- | --- |
| NCCCCC=C(O)O | NCCCCCC(=O)O | -1.038 | -1.106 |
| C=NC(O)=CC1CC1 | C=NC(=O)CC1CC1 | -0.475 | -0.513 |
| NC(=O)CC=C=[N+]([O-])O | NC(=O)C=CC[N+](=O)[O-] | -1.610 | -1.643 |
| NC(=O)CC=C[N+](=O)[O-] | NC(=O)C=CC[N+](=O)[O-] | -0.050 | -0.088 |
| N=C(O)C=CC[N+](=O)[O-] | NC(=O)C=CC[N+](=O)[O-] | -0.504 | -0.523 |
| N=C(O)CC=C=[N+]([O-])O | NC(=O)C=CC[N+](=O)[O-] | -2.210 | -2.202 |